# Reaction thermochemistry (calculated, isolated molecules, 298.15 K, ±0.04 eV)

reaction: type, reaction enthalpy (eV)
O=[N+]([O-])c1cccc(OCc2ccccc2)c1 + O[N+](=O)[O-] = O=[N+]([O-])c1cc(OCc2ccccc2)cc([N+](=O)[O-])c1 + O: nitration of the aromatic ring with nitric acid, -1.203
O=[N+]([O-])c1cccc(OCc2ccccc2)c1 + ClCl = O=[N+]([O-])c1cccc(OCc2ccccc2)c1Cl + Cl: chlorination of the aromatic ring, -0.876
O=[N+]([O-])c1cccc(OCc2ccccc2)c1 + ClCl = O=[N+]([O-])c1cccc(OC(Cl)c2ccccc2)c1 + Cl: chlorination of a saturated carbon, -1.303
O=[N+]([O-])c1cccc(OCc2ccccc2)c1 + O[N+](=O)[O-] = O=[N+]([O-])c1ccc([N+](=O)[O-])c(OCc2ccccc2)c1 + O: nitration of the aromatic ring with nitric acid, -1.017